# Isomers (computed, gas phase, 298.15 K)

## C13H16N4O3 (±0.3 kcal/mol)

isomer: enthalpy above the lowest of these (kcal/mol)
N#Cc1nocc1/N=C\[C@@]1(/C=N/O)CCCC[C@@H]1CO: 4.7
N#Cc1nocc1/N=C/[C@@]1(/C=N\O)CCCC[C@H]1CO: 1.8
N#Cc1nocc1/N=C/[C@@]1(/C=N/O)CCCC[C@H]1CO: 0.1
N#Cc1nocc1/N=C/[C@@]1(/C=N\O)CCCC[C@@H]1CO: 0.0

## C11H9F3O2S (±0.7 kcal/mol)

CS(=O)(=O)C#CCc1ccc(C(F)(F)F)cc1: 59.5
O=C(/C=C/[C@@H](O)S)c1ccc(C(F)(F)F)cc1: 22.0
COC(=O)C(=S)Cc1ccc(C(F)(F)F)cc1: 17.4
O=C(/C=C(\O)c1ccc(C(F)(F)F)cc1)CS: 6.5
O=C(O)CC(=S)Cc1ccc(C(F)(F)F)cc1: 2.7
O=C(O)CCC(=S)c1ccc(C(F)(F)F)cc1: 0.0

## C20H28O3 (±1 kcal/mol)

CCO[C@@]12C[C@@H]1C[C@H](C#C[C@]13CC[C@H]1CCO3)CC[C@@H]2C(C)=O: 79.0
COC(=O)[C@@H]1C[C@@H](CCCc2ccccc2CCO)[C@@H]2CC[C@@H]21: 2.4
O=C(CCO[C@@H]1CC[C@@H]2CCCC[C@H]2CCO1)c1ccccc1: 0.0

## C14H23N3O4 (±0.3 kcal/mol)

N[C@]1([N+](=O)[O-])CC[C@@H](/C=N\[C@@]23CCO[C@@H]2CCOC3)CC1: 10.5
N[C@]1([N+](=O)[O-])CC[C@@H](/C=N/[C@@]23CCO[C@H]2CCOC3)CC1: 4.8
N[C@]1([N+](=O)[O-])CC[C@@H](/C=N/[C@@]23CCO[C@@H]2CCOC3)CC1: 0.0

## C8H9NO (±0.2 kcal/mol)

N#C/C=C/C=C\C=C/CO: 3.6
N#C/C=C/C=C/C=C\CO: 1.7
N#C/C=C/C=C\C=C\CO: 1.6
N#C/C=C/C=C/C=C/CO: 0.0

## C15H23BrN6O2 (±0.3 kcal/mol)

NC[C@@H]1C[C@@H]2C[C@H](C[C@@H](C(N)=O)c3cnccn3)O[C@@H]2[C@@H](Br)NN1: 5.9
NC[C@@H]1C[C@@H]2C[C@@H](C[C@H](C(N)=O)c3cnccn3)O[C@H]2[C@@H](Br)NN1: 5.2
NC[C@@H]1C[C@@H]2C[C@@H](C[C@H](C(N)=O)c3cnccn3)O[C@H]2[C@H](Br)NN1: 1.4
NC[C@@H]1C[C@H]2C[C@@H](C[C@@H](C(N)=O)c3cnccn3)O[C@@H]2[C@H](Br)NN1: 0.0

## C5H7FN4O4S (±0.7 kcal/mol)

NS(=O)(=O)CC/C(=N\O)c1onnc1F: 88.4
NNc1c(C(=O)O)[nH]c(F)c1S(N)(=O)=O: 21.0
NC(=O)n1cc(S(=O)(=O)[C@@H](N)F)nc1O: 0.0

## C12H14OS (±0.6 kcal/mol)

C=C[C@@H](S/C=C\c1ccco1)C1CC1: 28.5
S=C(COc1ccccc1)C1CCC1: 6.5
COc1ccc(C(=S)CC2CC2)cc1: 6.4
C=C(/C=C/[S@@](C)=O)c1ccc(C)cc1: 4.3
C=C(/C=C/c1ccc(C)cc1)[S@@](C)=O: 3.1
C=C(CO/C=C\S)Cc1ccccc1: 2.2
C=C(/C=C/SC)c1ccc(OC)cc1: 1.2
C=C(/C=C/c1ccc(OC)cc1)SC: 0.0